Calculated interaction energies (gas phase, molecules kept rigid in the shapes that they have in contact, zero with the same shapes far apart, from a machine-learned potential, ±0.4 kJ/mol)

**fluoromethane, CF and phenol, Oc1ccccc1, F···H**

distance (Å): interaction energy (kJ/mol)
1.57: -6.6
1.77: -20.1
1.97: -22.9
2.17: -21.4
2.37: -18.6
2.67: -14.2
2.97: -10.7
3.47: -6.6
3.97: -4.3
4.97: -2.1
5.97: -1.1
7.97: -0.4

**hydrogen chloride, Cl and chloroform, ClC(Cl)Cl, Cl···Cl**

3.30: -4.0
3.50: -9.9
3.70: -11.2
3.90: -10.5
4.10: -8.9
4.40: -6.5
4.70: -4.5
5.20: -2.3
5.70: -1.1
6.70: -0.2
7.70: 0.0
9.70: 0.1

**acetaldehyde, CC=O and methyl formate, COC=O, C···O**

2.47: -9.4
2.67: -18.4
2.87: -20.4
3.07: -19.3
3.27: -17.0
3.57: -13.3
3.87: -10.1
4.37: -6.5
4.87: -4.3
5.87: -2.1
6.87: -1.2
8.87: -0.5

**C[C@@H](Cl)[S@@](C)=O and pyridine, c1ccncc1, S···C**

3.38: -11.9
3.58: -21.6
3.78: -23.9
3.98: -22.6
4.18: -19.9
4.48: -15.5
4.78: -11.7
5.28: -7.3
5.78: -4.6
6.78: -2.1
7.78: -1.1
9.78: -0.4

**N#CCCP and fluoromethane, CF, C···F**

2.63: -10.4
2.83: -16.8
3.03: -18.3
3.23: -17.5
3.43: -15.7
3.73: -12.6
4.03: -9.9
4.53: -6.6
5.03: -4.4
6.03: -2.2
7.03: -1.2
9.03: -0.5

**C#CCC(C)C and chloroform, ClC(Cl)Cl, C···Cl**

3.56: -13.4
3.76: -18.5
3.96: -19.7
4.16: -18.9
4.36: -17.1
4.66: -13.9
4.96: -10.8
5.46: -6.8
5.96: -4.3
6.96: -1.9
7.96: -0.9
9.96: -0.3